# Effects of one substituent, computed (gas phase, 298.15 K, ±2 kJ/mol)

## Bond dissociation enthalpy

substituent: molecule; product; bond dissociation enthalpy (kJ/mol)
fluoro: CCCSC(=O)CF; CCC[S] + O=[C]CF; 321.4
mercapto: CCCSC(=O)CS; CCC[S] + O=[C]CS; 317.5
ethynyl: C#CCC(=O)SCCC; C#CC[C]=O + CCC[S]; 316.9
H: CCCSC(C)=O; CCC[S] + C[C]=O; 317.1
carboxy: CCCSC(=O)CC(=O)O; CCC[S] + O=[C]CC(=O)O; 321.5

vinyl: C=Cc1c[nH]c2cc(Cl)ccc12; C=Cc1[c][nH]c2cc(Cl)ccc12 + [H]; 500.1
tert-butyl: CC(C)(C)c1c[nH]c2cc(Cl)ccc12; CC(C)(C)c1[c][nH]c2cc(Cl)ccc12 + [H]; 497.0
methylsulfonyl: CS(=O)(=O)c1c[nH]c2cc(Cl)ccc12; CS(=O)(=O)c1[c][nH]c2cc(Cl)ccc12 + [H]; 508.8
cyano: N#Cc1c[nH]c2cc(Cl)ccc12; N#Cc1[c][nH]c2cc(Cl)ccc12 + [H]; 505.7
carboxy: O=C(O)c1c[nH]c2cc(Cl)ccc12; O=C(O)c1[c][nH]c2cc(Cl)ccc12 + [H]; 504.4

## Proton affinity

substituent: molecule; product; proton affinity (kJ/mol)
hydroxy: CCCNC(=O)NCO; CCCNC(=[OH+])NCO; 915.3
cyclopropyl: CCCNC(=O)NCC1CC1; CCCNC(=[OH+])NCC1CC1; 933.5
aminomethyl: CCCNC(=O)NCCN; CCCNC(=[OH+])NCCN; 992.4
formyl: CCCNC(=O)NCC=O; CCCNC(=[OH+])NCC=O; 920.0
ethyl: CCCNC(=O)NCCC; CCCNC(=[OH+])NCCC; 926.8